Tautomeric equilibria (computed, gas phase, 298.15 K, ±0.3 to 1 kcal/mol):

tautomer A: tautomer B; ΔH (A to B) (kcal/mol); ΔG (A to B) (kcal/mol)
C=C(O)COC(O)=NCC=O: CC(=O)COC(=O)NCC=O; -29.0; -29.8
CC(O)=COC(=O)NCC=O: CC(=O)COC(=O)NCC=O; -9.0; -8.9
C=C(O)COC(O)=NC=CO: CC(=O)COC(=O)NCC=O; -30.8; -32.2
CC(=O)COC(O)=NC=CO: CC(=O)COC(=O)NCC=O; -22.1; -23.1
C=C(O)OCNc1cccc(S(C)(=O)=O)c1: CC(=O)OCNc1cccc(S(C)(=O)=O)c1; -27.9; -28.2
NC(C(=O)OCCc1ccccc1)=[N+]([O-])O: NC(C(=O)OCCc1ccccc1)[N+](=O)[O-]; -5.5; -6.5
N=C(C(O)OCCc1ccccc1)[N+](=O)[O-]: NC(C(=O)OCCc1ccccc1)[N+](=O)[O-]; -23.8; -23.8
CCC=C(O)Nc1cccc(CO)c1: CCCC(=O)Nc1cccc(CO)c1; -24.9; -24.5
CCCC(O)=Nc1cccc(CO)c1: CCCC(=O)Nc1cccc(CO)c1; -10.5; -10.6
OC=CC(CC1CC1)C1CC1: O=CCC(CC1CC1)C1CC1; -9.0; -8.7
COCC(C)=C(N)O: COCC(C)C(N)=O; -21.8; -21.7
COCC(C)C(=N)O: COCC(C)C(N)=O; -12.2; -12.6
C(#Cc1cccc2nc[nH]c12)c1c2c(cc3cccnc13)CC2: C(#Cc1cccc2[nH]cnc12)c1c2c(cc3cccnc13)CC2; 7.1; 6.5
O=CC=C(O)CBr: O=C(C=CO)CBr; -0.8; -1.0
O=CCC(O)=CBr: O=C(C=CO)CBr; -11.3; -10.3
OC=CC(O)=CBr: O=C(C=CO)CBr; -12.5; -12.5
O=CCC(=O)CBr: O=C(C=CO)CBr; -4.0; -3.0
CN(C)C1CC(C(=N)O)CO1: CN(C)C1CC(C(N)=O)CO1; -12.6; -13.3
CN(C)C1CC(=C(N)O)CO1: CN(C)C1CC(C(N)=O)CO1; -25.4; -24.1
N=C1CC(CN)C(=O)O1: NCc1cc(N)oc1O; 21.2; 21.0
NCC1C=C(N)OC1=O: NCc1cc(N)oc1O; 12.5; 12.5
N=C1CC(CN)=C(O)O1: NCc1cc(N)oc1O; 1.7; 1.2
C=C(O)CC=CC(=N)O: CC(=O)CC=CC(N)=O; -23.2; -25.0
C=C(O)C=CCC(=N)O: CC(=O)CC=CC(N)=O; -20.5; -22.3
CC(=O)C=CCC(N)=O: CC(=O)CC=CC(N)=O; 2.0; 0.2
CC(O)=CC=CC(=N)O: CC(=O)CC=CC(N)=O; -15.1; -16.8
NC(O)=C1CCCC1c1ccccc1: NC(=O)C1CCCC1c1ccccc1; -21.3; -21.3
N=C(O)C1CCCC1c1ccccc1: NC(=O)C1CCCC1c1ccccc1; -12.8; -13.1